# Geometry and vibrations (calculated, gas phase, Å, at the energy minimum)

## NNC1(C(=O)C[C@H]2CCCCN2)CCCCCC1, C14H27N3O

45
C14H27N3O
H -0.1413 1.3364 -4.6231
H -1.0417 -0.8197 -1.1690
C 1.9116 0.7041 -2.1206
H 0.1744 -0.1643 -5.4796
H -0.1431 1.2961 -2.1521
H 2.7107 -0.5342 2.2822
H 3.0238 -1.4287 0.9446
N 2.3486 -0.8151 1.3772
C -0.0109 -0.4921 -0.9993
C 0.0077 0.2411 0.3226
C 2.3222 1.5100 -3.3488
H 2.4808 -0.2326 -2.0872
C -2.5879 -0.7288 1.4602
H -1.4750 1.7039 2.4728
C -3.2293 -0.3217 2.7870
H -3.3017 -1.3379 0.9041
C 0.4238 0.3611 -2.1758
C 0.4511 0.4173 -4.6001
H 0.4992 -1.2373 -3.4261
H 0.3953 -0.3794 3.6750
H 2.1570 1.3799 -5.5072
H -1.1604 -2.2008 0.7673
H 1.1259 -2.1277 2.3233
H 2.5208 -0.1459 -4.7102
H -3.7690 -1.1748 3.2042
H -3.9798 0.4441 2.5808
C -1.2715 -1.4992 1.5939
H 2.1337 1.2501 -1.2036
N 1.1225 -1.5411 1.4938
C -0.0140 -0.6156 1.6015
H -1.8055 -0.6381 4.3803
H 1.8127 2.4780 -3.3240
H 0.9313 0.9680 2.6707
H 3.3931 1.7158 -3.3318
H -2.8181 0.7644 4.5829
C 1.9341 0.7742 -4.6264
H 0.5958 -1.3955 -0.9155
H -2.4227 0.1628 0.8517
C -1.1202 1.0732 3.2884
O -0.0217 1.4506 0.3806
C 0.1069 0.2754 2.8430
N 0.0459 -0.3289 -3.4115
H -1.2781 -2.1013 2.5086
C -2.2503 0.2022 3.8398
H -0.7865 1.7517 4.0756

Vibrational wavenumbers, cm⁻¹: 23, 34, 62, 85, 99, 115, 125, 172, 177, 189, 220, 243, 257, 278, 308, 311, 320, 335, 365, 392, 431, 447, 452, 462, 490, 517, 523, 562, 590, 642, 733, 759, 781, 807, 814, 819, 848, 863, 872, 879, 889, 907, 933, 952, 963, 974, 980, 995, 1027, 1030, 1059, 1075, 1082, 1086, 1098, 1119, 1125, 1139, 1149, 1152, 1158, 1186, 1198, 1224, 1237, 1246, 1248, 1268, 1288, 1289, 1296, 1317, 1324, 1331, 1343, 1354, 1358, 1370, 1371, 1379, 1388, 1390, 1392, 1395, 1398, 1409, 1413, 1465, 1473, 1477, 1487, 1490, 1492, 1492, 1495, 1498, 1500, 1505, 1513, 1515, 1670, 1765, 2989, 3000, 3014, 3016, 3022, 3022, 3025, 3028, 3029, 3039, 3040, 3041, 3061, 3069, 3073, 3077, 3083, 3085, 3085, 3087, 3090, 3092, 3094, 3445, 3465, 3476, 3583
Zero-point energy: 11.200 eV
Entropy at 298.15 K (vibrations below 60 cm^-1 counted as 60): 565.3 J/(mol K)
Rotational constants (GHz): 0.841, 0.215, 0.198

## C=C(C)CC(=O)OC(=O)CC(F)F, C8H10F2O3

23
C8H10F2O3
H -1.4864 -0.0318 -1.6546
H 1.5208 -2.1463 -0.7986
O -0.7262 0.3958 0.8808
C 0.3470 0.3291 1.7898
H 1.5392 1.9266 -0.1472
H 2.1166 -0.9326 -2.0633
C 1.8387 -1.1414 -1.0393
C 1.8977 -0.1904 -0.1058
H -2.6216 -1.3091 -1.1667
H -2.7081 1.5898 -0.1651
F -3.9549 0.1838 0.4740
C -1.2139 -0.7445 0.3156
O -0.9643 -1.8469 0.7059
C -3.1341 0.6483 -0.5013
H 3.1994 1.4830 0.2009
C 2.3286 1.2151 -0.3995
C 1.5330 -0.4805 1.3273
F -3.9007 0.8866 -1.5953
H 1.2929 -1.5332 1.4568
H 2.5795 1.3397 -1.4500
O 0.2788 0.9839 2.7783
H 2.3484 -0.2180 2.0003
C -2.1106 -0.4069 -0.8430

Vibrational wavenumbers, cm⁻¹: 23, 37, 52, 69, 76, 92, 124, 168, 189, 220, 309, 375, 392, 407, 423, 463, 496, 547, 563, 618, 681, 700, 742, 818, 859, 908, 935, 940, 971, 1000, 1052, 1069, 1070, 1116, 1127, 1154, 1216, 1236, 1277, 1304, 1321, 1337, 1407, 1421, 1439, 1451, 1465, 1468, 1493, 1501, 1708, 1828, 1861, 3029, 3076, 3078, 3089, 3130, 3133, 3139, 3146, 3158, 3238
Zero-point energy: 4.757 eV
Entropy at 298.15 K (vibrations below 60 cm^-1 counted as 60): 497.2 J/(mol K)
Rotational constants (GHz): 1.229, 0.457, 0.417

## NC(=O)c1ccoc1, C5H5NO2

13
C5H5NO2
H 2.0782 -2.3845 -0.6021
C 1.5131 -1.5412 -0.2529
C 0.1535 0.1591 0.2173
H -2.0411 0.1165 -1.1231
N -1.9257 0.9922 -0.6512
H 1.3999 0.7288 1.9687
H -0.1876 -1.2185 -1.5521
H -2.7220 1.5978 -0.5690
C -0.9218 1.1713 0.2539
C 0.3854 -0.9332 -0.6874
O -0.8996 2.1128 1.0244
C 1.1667 0.1134 1.1205
O 2.0010 -0.9145 0.8530

Vibrational wavenumbers, cm⁻¹: 51, 187, 193, 268, 400, 494, 529, 613, 624, 668, 740, 764, 852, 862, 888, 972, 1048, 1092, 1107, 1206, 1217, 1261, 1396, 1418, 1545, 1616, 1642, 1757, 3256, 3294, 3300, 3608, 3744
Zero-point energy: 2.642 eV
Entropy at 298.15 K (vibrations below 60 cm^-1 counted as 60): 348.7 J/(mol K)
Rotational constants (GHz): 5.199, 1.559, 1.202